Conformers (computed, gas phase, atoms numbered as in the SMILES, hydrogens last, from a machine-learned potential, ±0.1 kcal/mol)

C[C@@H]1CCCC[C@@H](OC(F)(F)F)CC1:

conformer: shape, relative energy (kcal/mol)
1: C6-C7-O8-C9 -98°; C7-O8-C9-F10 -64°, 0.00
2: C6-C7-O8-C9 -118°; C7-O8-C9-F10 61°, 0.28
3: C6-C7-O8-C9 -64°; C7-O8-C9-F10 -162°, 1.14
4: C6-C7-O8-C9 -130°; C7-O8-C9-F10 -57°, 1.58
5: C6-C7-O8-C9 -166°; C7-O8-C9-F10 -85°, 1.70

C[C@@H]1CCCC[C@H](OC(F)(F)F)CC1:

1: C6-C7-O8-C9 128°; C7-O8-C9-F10 -62°, 0.00
2: C6-C7-O8-C9 171°; C7-O8-C9-F10 -38°, 0.98
3: C6-C7-O8-C9 67°; C7-O8-C9-F10 -83°, 1.20
4: C6-C7-O8-C9 130°; C7-O8-C9-F10 -62°, 2.22
5: C6-C7-O8-C9 105°; C7-O8-C9-F10 -178°, 2.87

CC(=O)Oc1ccc(C(=O)O)nn1:

1: C1-C2-O4-C5 180°; C2-O4-C5-C6 56°; C7-C8-C9-O10 0°; C8-C9-O11-H19 0°; hydrogen bond O11-H···N12 2.00 Å, 0.00
2: C1-C2-O4-C5 -37°; C2-O4-C5-C6 155°; C7-C8-C9-O10 0°; C8-C9-O11-H19 0°; hydrogen bond O11-H···N12 2.01 Å, 3.22
3: C1-C2-O4-C5 179°; C2-O4-C5-C6 54°; C7-C8-C9-O10 0°; C8-C9-O11-H19 -180°, 3.55
4: C1-C2-O4-C5 -178°; C2-O4-C5-C6 -53°; C7-C8-C9-O10 179°; C8-C9-O11-H19 180°, 5.30

c1nc2c(c(Oc3ccc4nc[nH]c4c3)n1)CCCC2:

1: C4-C5-O6-C7 -175°; C5-O6-C7-C8 79°, 0.00
2: C4-C5-O6-C7 -179°; C5-O6-C7-C8 -110°, 0.09
3: C4-C5-O6-C7 179°; C5-O6-C7-C8 111°, 0.10

O[C@@](S)(Br)c1nc(F)cnc1F:

1: H13-O1-C2-S3 142°; O1-C2-S3-H14 169°; O1-C2-C5-N6 -8°; hydrogen bond O1-H···N6 1.97 Å, 0.00
2: H13-O1-C2-S3 147°; O1-C2-S3-H14 -47°; O1-C2-C5-N6 -8°; hydrogen bond O1-H···N6 1.98 Å, 0.58
3: H13-O1-C2-S3 150°; O1-C2-S3-H14 29°; O1-C2-C5-N6 -15°; hydrogen bond O1-H···N6 2.02 Å, 1.12
4: H13-O1-C2-S3 -46°; O1-C2-S3-H14 -59°; O1-C2-C5-N6 -127°, 3.11
5: H13-O1-C2-S3 -57°; O1-C2-S3-H14 176°; O1-C2-C5-N6 148°, 3.53

OB(O)CC[C@@H](O)Br:

1: H9-O1-B2-O3 176°; O1-B2-O3-H10 0°; O1-B2-C4-C5 123°; B2-C4-C5-C6 -55°; C4-C5-C6-O7 -179°, 0.00
2: H9-O1-B2-O3 -1°; O1-B2-O3-H10 180°; O1-B2-C4-C5 164°; B2-C4-C5-C6 -178°; C4-C5-C6-O7 174°, 0.47
3: H9-O1-B2-O3 -179°; O1-B2-O3-H10 0°; O1-B2-C4-C5 70°; B2-C4-C5-C6 -177°; C4-C5-C6-O7 173°, 1.59
4: H9-O1-B2-O3 0°; O1-B2-O3-H10 0°; O1-B2-C4-C5 -173°; B2-C4-C5-C6 66°; C4-C5-C6-O7 59°, 2.90